Calculated conformers (gas phase, atoms numbered as in the SMILES, hydrogens last, ±0.4 kJ/mol)

Cc1ccc([C@H]2C=CCOO2)cc1

{"conformer": "1", "shape": "C4-C5-C6-C7 -50°", "relative_energy_kj_per_mol": 0.00}
{"conformer": "2", "shape": "C4-C5-C6-C7 -35°", "relative_energy_kj_per_mol": 2.56}

CCOC(=O)CC(=O)O

{"conformer": "1", "shape": "C1-C2-O3-C4 -84°; C2-O3-C4-O5 -1°; O3-C4-C6-C7 179°; C4-C6-C7-O8 180°; C6-C7-O9-H17 1°; hydrogen bond O9-H···O5 1.74 Å", "relative_energy_kj_per_mol": 0.00}
{"conformer": "2", "shape": "C1-C2-O3-C4 -80°; C2-O3-C4-O5 -6°; O3-C4-C6-C7 -79°; C4-C6-C7-O8 -4°; C6-C7-O9-H17 179°", "relative_energy_kj_per_mol": 2.40}
{"conformer": "3", "shape": "C1-C2-O3-C4 -175°; C2-O3-C4-O5 -4°; O3-C4-C6-C7 -77°; C4-C6-C7-O8 -6°; C6-C7-O9-H17 179°", "relative_energy_kj_per_mol": 3.01}
{"conformer": "4", "shape": "C1-C2-O3-C4 177°; C2-O3-C4-O5 0°; O3-C4-C6-C7 -179°; C4-C6-C7-O8 -99°; C6-C7-O9-H17 -176°", "relative_energy_kj_per_mol": 4.10}
{"conformer": "5", "shape": "C1-C2-O3-C4 -83°; C2-O3-C4-O5 0°; O3-C4-C6-C7 179°; C4-C6-C7-O8 -97°; C6-C7-O9-H17 -177°", "relative_energy_kj_per_mol": 4.35}